Calculated bond lengths and angles (isolated molecules, atoms numbered as in the SMILES, hydrogens last):

CN[C@@]12C[C@@H](NN)COC[C@H]1C[C@@H](C(N)=O)N[C@@H]2F

{"bond": "C1-N2", "length_angstrom": 1.457}
{"bond": "N2-C3", "length_angstrom": 1.463}
{"bond": "C3-C4", "length_angstrom": 1.542}
{"bond": "C4-C5", "length_angstrom": 1.522}
{"bond": "C5-N6", "length_angstrom": 1.465}
{"bond": "N6-N7", "length_angstrom": 1.427}
{"bond": "C5-C8", "length_angstrom": 1.542}
{"bond": "C8-O9", "length_angstrom": 1.412}
{"bond": "O9-C10", "length_angstrom": 1.411}
{"bond": "C10-C11", "length_angstrom": 1.528}
{"bond": "C11-C12", "length_angstrom": 1.523}
{"bond": "C12-C13", "length_angstrom": 1.526}
{"bond": "C13-C14", "length_angstrom": 1.521}
{"bond": "C14-N15", "length_angstrom": 1.356}
{"bond": "C14=O16", "length_angstrom": 1.215}
{"bond": "C13-N17", "length_angstrom": 1.465}
{"bond": "N17-C18", "length_angstrom": 1.422}
{"bond": "C18-F19", "length_angstrom": 1.413}
{"bond": "C11-C3", "length_angstrom": 1.550}
{"bond": "C18-C3", "length_angstrom": 1.534}

{"angle": "C1-N2-C3", "value_degrees": 119.2}
{"angle": "N2-C3-C4", "value_degrees": 108.5}
{"angle": "N2-C3-C11", "value_degrees": 117.5}
{"angle": "N2-C3-C18", "value_degrees": 103.1}
{"angle": "C4-C3-C11", "value_degrees": 112.6}
{"angle": "C4-C3-C18", "value_degrees": 108.4}
{"angle": "C11-C3-C18", "value_degrees": 106.0}
{"angle": "C3-C4-C5", "value_degrees": 115.9}
{"angle": "C4-C5-N6", "value_degrees": 109.5}
{"angle": "C4-C5-C8", "value_degrees": 111.2}
{"angle": "N6-C5-C8", "value_degrees": 107.2}
{"angle": "C5-N6-N7", "value_degrees": 113.9}
{"angle": "C5-C8-O9", "value_degrees": 114.3}
{"angle": "C8-O9-C10", "value_degrees": 113.9}

CN[C@@]12C[C@@H](NN)COC[C@H]1C[C@@H](C(N)=O)N[C@H]2F

{"bond": "C1-N2", "length_angstrom": 1.464}
{"bond": "N2-C3", "length_angstrom": 1.467}
{"bond": "C3-C4", "length_angstrom": 1.547}
{"bond": "C4-C5", "length_angstrom": 1.522}
{"bond": "C5-N6", "length_angstrom": 1.461}
{"bond": "N6-N7", "length_angstrom": 1.431}
{"bond": "C5-C8", "length_angstrom": 1.547}
{"bond": "C8-O9", "length_angstrom": 1.417}
{"bond": "O9-C10", "length_angstrom": 1.410}
{"bond": "C10-C11", "length_angstrom": 1.523}
{"bond": "C11-C12", "length_angstrom": 1.529}
{"bond": "C12-C13", "length_angstrom": 1.523}
{"bond": "C13-C14", "length_angstrom": 1.524}
{"bond": "C14-N15", "length_angstrom": 1.351}
{"bond": "C14=O16", "length_angstrom": 1.217}
{"bond": "C13-N17", "length_angstrom": 1.466}
{"bond": "N17-C18", "length_angstrom": 1.437}
{"bond": "C18-F19", "length_angstrom": 1.385}
{"bond": "C11-C3", "length_angstrom": 1.551}
{"bond": "C18-C3", "length_angstrom": 1.539}

{"angle": "C1-N2-C3", "value_degrees": 117.2}
{"angle": "N2-C3-C4", "value_degrees": 113.3}
{"angle": "N2-C3-C11", "value_degrees": 108.1}
{"angle": "N2-C3-C18", "value_degrees": 108.7}
{"angle": "C4-C3-C11", "value_degrees": 112.1}
{"angle": "C4-C3-C18", "value_degrees": 110.2}
{"angle": "C11-C3-C18", "value_degrees": 103.9}
{"angle": "C3-C4-C5", "value_degrees": 115.4}
{"angle": "C4-C5-N6", "value_degrees": 107.9}
{"angle": "C4-C5-C8", "value_degrees": 111.4}
{"angle": "N6-C5-C8", "value_degrees": 108.4}
{"angle": "C5-N6-N7", "value_degrees": 109.1}
{"angle": "C5-C8-O9", "value_degrees": 113.4}
{"angle": "C8-O9-C10", "value_degrees": 113.2}

CN[C@@]12C[C@@H](OC(F)(F)F)CC[C@H](/C=N/O)C[C@@H]1CC[C@@H]2C

{"bond": "C1-N2", "length_angstrom": 1.457}
{"bond": "N2-C3", "length_angstrom": 1.475}
{"bond": "C3-C4", "length_angstrom": 1.537}
{"bond": "C4-C5", "length_angstrom": 1.524}
{"bond": "C5-O6", "length_angstrom": 1.461}
{"bond": "O6-C7", "length_angstrom": 1.330}
{"bond": "C7-F8", "length_angstrom": 1.341}
{"bond": "C7-F9", "length_angstrom": 1.323}
{"bond": "C7-F10", "length_angstrom": 1.343}
{"bond": "C5-C11", "length_angstrom": 1.517}
{"bond": "C11-C12", "length_angstrom": 1.533}
{"bond": "C12-C13", "length_angstrom": 1.526}
{"bond": "C13-C14", "length_angstrom": 1.500}
{"bond": "C14=N15", "length_angstrom": 1.272}
{"bond": "N15-O16", "length_angstrom": 1.405}
{"bond": "C13-C17", "length_angstrom": 1.537}
{"bond": "C17-C18", "length_angstrom": 1.540}
{"bond": "C18-C19", "length_angstrom": 1.531}
{"bond": "C19-C20", "length_angstrom": 1.523}
{"bond": "C20-C21", "length_angstrom": 1.541}
{"bond": "C21-C22", "length_angstrom": 1.524}
{"bond": "C18-C3", "length_angstrom": 1.554}
{"bond": "C21-C3", "length_angstrom": 1.574}

{"angle": "C1-N2-C3", "value_degrees": 117.3}
{"angle": "N2-C3-C4", "value_degrees": 113.0}
{"angle": "N2-C3-C18", "value_degrees": 105.2}
{"angle": "N2-C3-C21", "value_degrees": 107.3}
{"angle": "C4-C3-C18", "value_degrees": 115.3}
{"angle": "C4-C3-C21", "value_degrees": 111.8}
{"angle": "C18-C3-C21", "value_degrees": 103.5}
{"angle": "C3-C4-C5", "value_degrees": 119.7}
{"angle": "C4-C5-O6", "value_degrees": 109.9}
{"angle": "C4-C5-C11", "value_degrees": 118.4}
{"angle": "O6-C5-C11", "value_degrees": 106.3}
{"angle": "C5-O6-C7", "value_degrees": 115.6}
{"angle": "O6-C7-F8", "value_degrees": 112.9}
{"angle": "O6-C7-F9", "value_degrees": 108.7}

CN[C@@]12C[C@@H](S(N)(=O)=O)[C@@H]1C[C@@H](SCOCCc1nnco1)O2

{"bond": "C1-N2", "length_angstrom": 1.460}
{"bond": "N2-C3", "length_angstrom": 1.420}
{"bond": "C3-C4", "length_angstrom": 1.545}
{"bond": "C4-C5", "length_angstrom": 1.545}
{"bond": "C5-S6", "length_angstrom": 1.774}
{"bond": "S6-N7", "length_angstrom": 1.633}
{"bond": "S6=O8", "length_angstrom": 1.426}
{"bond": "S6=O9", "length_angstrom": 1.427}
{"bond": "C5-C10", "length_angstrom": 1.545}
{"bond": "C10-C11", "length_angstrom": 1.519}
{"bond": "C11-C12", "length_angstrom": 1.532}
{"bond": "C12-S13", "length_angstrom": 1.798}
{"bond": "S13-C14", "length_angstrom": 1.811}
{"bond": "C14-O15", "length_angstrom": 1.403}
{"bond": "O15-C16", "length_angstrom": 1.417}
{"bond": "C16-C17", "length_angstrom": 1.514}
{"bond": "C17-C18", "length_angstrom": 1.481}
{"bond": "C18:N19", "length_angstrom": 1.288}
{"bond": "N19:N20", "length_angstrom": 1.405}
{"bond": "N20:C21", "length_angstrom": 1.283}
{"bond": "C21:O22", "length_angstrom": 1.355}
{"bond": "C12-O23", "length_angstrom": 1.422}
{"bond": "C10-C3", "length_angstrom": 1.558}
{"bond": "O22:C18", "length_angstrom": 1.359}
{"bond": "O23-C3", "length_angstrom": 1.430}

{"angle": "C1-N2-C3", "value_degrees": 114.3}
{"angle": "N2-C3-C4", "value_degrees": 114.3}
{"angle": "N2-C3-C10", "value_degrees": 117.6}
{"angle": "N2-C3-O23", "value_degrees": 112.5}
{"angle": "C4-C3-C10", "value_degrees": 90.5}
{"angle": "C4-C3-O23", "value_degrees": 113.4}
{"angle": "C10-C3-O23", "value_degrees": 106.7}
{"angle": "C3-C4-C5", "value_degrees": 89.4}
{"angle": "C4-C5-S6", "value_degrees": 115.3}
{"angle": "C4-C5-C10", "value_degrees": 91.0}
{"angle": "S6-C5-C10", "value_degrees": 115.0}
{"angle": "C5-S6-N7", "value_degrees": 107.4}
{"angle": "C5-S6-O8", "value_degrees": 106.9}
{"angle": "C5-S6-O9", "value_degrees": 106.9}

CN[C@@]12C[C@@H](S[C@@H](C(C)=O)c3ccn[nH]3)C[C@@H]1C[C@H](C)CO2

{"bond": "C1-N2", "length_angstrom": 1.457}
{"bond": "N2-C3", "length_angstrom": 1.448}
{"bond": "C3-C4", "length_angstrom": 1.537}
{"bond": "C4-C5", "length_angstrom": 1.525}
{"bond": "C5-S6", "length_angstrom": 1.804}
{"bond": "S6-C7", "length_angstrom": 1.845}
{"bond": "C7-C8", "length_angstrom": 1.521}
{"bond": "C8-C9", "length_angstrom": 1.503}
{"bond": "C8=O10", "length_angstrom": 1.214}
{"bond": "C7-C11", "length_angstrom": 1.488}
{"bond": "C11:C12", "length_angstrom": 1.382}
{"bond": "C12:C13", "length_angstrom": 1.406}
{"bond": "C13:N14", "length_angstrom": 1.331}
{"bond": "N14:N15", "length_angstrom": 1.341}
{"bond": "C5-C16", "length_angstrom": 1.527}
{"bond": "C16-C17", "length_angstrom": 1.536}
{"bond": "C17-C18", "length_angstrom": 1.525}
{"bond": "C18-C19", "length_angstrom": 1.520}
{"bond": "C19-C20", "length_angstrom": 1.520}
{"bond": "C19-C21", "length_angstrom": 1.532}
{"bond": "C21-O22", "length_angstrom": 1.426}
{"bond": "C17-C3", "length_angstrom": 1.559}
{"bond": "O22-C3", "length_angstrom": 1.415}
{"bond": "N15:C11", "length_angstrom": 1.353}

{"angle": "C1-N2-C3", "value_degrees": 114.4}
{"angle": "N2-C3-C4", "value_degrees": 116.7}
{"angle": "N2-C3-C17", "value_degrees": 110.7}
{"angle": "N2-C3-O22", "value_degrees": 109.1}
{"angle": "C4-C3-C17", "value_degrees": 105.1}
{"angle": "C4-C3-O22", "value_degrees": 104.2}
{"angle": "C17-C3-O22", "value_degrees": 110.8}
{"angle": "C3-C4-C5", "value_degrees": 102.7}
{"angle": "C4-C5-S6", "value_degrees": 109.6}
{"angle": "C4-C5-C16", "value_degrees": 102.4}
{"angle": "S6-C5-C16", "value_degrees": 117.1}
{"angle": "C5-S6-C7", "value_degrees": 102.4}
{"angle": "S6-C7-C8", "value_degrees": 107.3}
{"angle": "S6-C7-C11", "value_degrees": 112.4}

CN[C@@]12C[C@@H](S[C@H](C(C)=O)c3ccn[nH]3)C[C@@H]1C[C@H](C)CO2

{"bond": "C1-N2", "length_angstrom": 1.460}
{"bond": "N2-C3", "length_angstrom": 1.439}
{"bond": "C3-C4", "length_angstrom": 1.531}
{"bond": "C4-C5", "length_angstrom": 1.540}
{"bond": "C5-S6", "length_angstrom": 1.817}
{"bond": "S6-C7", "length_angstrom": 1.829}
{"bond": "C7-C8", "length_angstrom": 1.524}
{"bond": "C8-C9", "length_angstrom": 1.505}
{"bond": "C8=O10", "length_angstrom": 1.210}
{"bond": "C7-C11", "length_angstrom": 1.493}
{"bond": "C11:C12", "length_angstrom": 1.380}
{"bond": "C12:C13", "length_angstrom": 1.409}
{"bond": "C13:N14", "length_angstrom": 1.329}
{"bond": "N14:N15", "length_angstrom": 1.342}
{"bond": "C5-C16", "length_angstrom": 1.550}
{"bond": "C16-C17", "length_angstrom": 1.528}
{"bond": "C17-C18", "length_angstrom": 1.526}
{"bond": "C18-C19", "length_angstrom": 1.522}
{"bond": "C19-C20", "length_angstrom": 1.520}
{"bond": "C19-C21", "length_angstrom": 1.519}
{"bond": "C21-O22", "length_angstrom": 1.418}
{"bond": "C17-C3", "length_angstrom": 1.536}
{"bond": "O22-C3", "length_angstrom": 1.428}
{"bond": "N15:C11", "length_angstrom": 1.354}

{"angle": "C1-N2-C3", "value_degrees": 116.1}
{"angle": "N2-C3-C4", "value_degrees": 109.9}
{"angle": "N2-C3-C17", "value_degrees": 107.8}
{"angle": "N2-C3-O22", "value_degrees": 108.2}
{"angle": "C4-C3-C17", "value_degrees": 103.3}
{"angle": "C4-C3-O22", "value_degrees": 114.0}
{"angle": "C17-C3-O22", "value_degrees": 113.4}
{"angle": "C3-C4-C5", "value_degrees": 104.7}
{"angle": "C4-C5-S6", "value_degrees": 114.3}
{"angle": "C4-C5-C16", "value_degrees": 106.4}
{"angle": "S6-C5-C16", "value_degrees": 109.1}
{"angle": "C5-S6-C7", "value_degrees": 100.3}
{"angle": "S6-C7-C8", "value_degrees": 107.6}
{"angle": "S6-C7-C11", "value_degrees": 112.5}